Reaction energies (computed, isolated molecules, 298.15 K, ±0.4 to 1 kcal/mol):

{"reaction": "CC(=O)N=CNC(C)=O + C (methane) -> CC (ethane) + CC(=O)N=CNC=O", "type": "exchange of groups with methane", "heat_of_reaction_kcal_per_mol": 11.0}
{"reaction": "CC(=O)N=CNC(C)=O + [H][H] (hydrogen) -> CC(=O)NCNC(C)=O", "type": "hydrogenation of the C=N bond", "heat_of_reaction_kcal_per_mol": -26.8}
{"reaction": "CC(=O)N=CNC(C)=O + ClCl (chlorine) -> CC(=O)NC=NC(=O)CCl + Cl (hydrogen chloride)", "type": "chlorination of a saturated carbon", "heat_of_reaction_kcal_per_mol": -22.6}
{"reaction": "CC(=O)N=CNC(C)=O + ClCl (chlorine) -> CC(=O)N=CNC(=O)CCl + Cl (hydrogen chloride)", "type": "chlorination of a saturated carbon", "heat_of_reaction_kcal_per_mol": -23.7}
{"reaction": "CC(=O)N=CNC(C)=O + O (water) -> CC(=O)N=CN + CC(=O)O (acetic acid)", "type": "hydrolysis of the C(=O)-N bond", "heat_of_reaction_kcal_per_mol": -1.6}
{"reaction": "CCc1cncc(O)c1 + ClCl (chlorine) -> Oc1cncc(CCCl)c1 + Cl (hydrogen chloride)", "type": "chlorination of a saturated carbon", "heat_of_reaction_kcal_per_mol": -28.4}
{"reaction": "CCc1cncc(O)c1 + ClCl (chlorine) -> CC(Cl)c1cncc(O)c1 + Cl (hydrogen chloride)", "type": "chlorination of a saturated carbon", "heat_of_reaction_kcal_per_mol": -29.6}
{"reaction": "CCc1cncc(O)c1 + ClCl (chlorine) -> CCc1cncc(O)c1Cl + Cl (hydrogen chloride)", "type": "chlorination of the aromatic ring", "heat_of_reaction_kcal_per_mol": -30.7}
{"reaction": "CCc1cncc(O)c1 + O[N+](=O)[O-] (nitric acid) -> CCc1cncc(O)c1[N+](=O)[O-] + O (water)", "type": "nitration of the aromatic ring with nitric acid", "heat_of_reaction_kcal_per_mol": -28.2}
{"reaction": "CCc1cncc(O)c1 + O[N+](=O)[O-] (nitric acid) -> CCc1cnc([N+](=O)[O-])c(O)c1 + O (water)", "type": "nitration of the aromatic ring with nitric acid", "heat_of_reaction_kcal_per_mol": -33.5}
{"reaction": "CCc1cncc(O)c1 + C (methane) -> CC (ethane) + Cc1cncc(O)c1", "type": "exchange of groups with methane", "heat_of_reaction_kcal_per_mol": 2.5}
{"reaction": "CCc1cncc(O)c1 + ClCl (chlorine) -> CCc1cc(O)cnc1Cl + Cl (hydrogen chloride)", "type": "chlorination of the aromatic ring", "heat_of_reaction_kcal_per_mol": -30.8}
{"reaction": "C#CCCC(=C=O)c1ccncc1 + O[N+](=O)[O-] (nitric acid) -> C#CCCC(=C=O)c1ccnc([N+](=O)[O-])c1 + O (water)", "type": "nitration of the aromatic ring with nitric acid", "heat_of_reaction_kcal_per_mol": -29.3}
{"reaction": "C#CCCC(=C=O)c1ccncc1 + ClCl (chlorine) -> C#CC(Cl)CC(=C=O)c1ccncc1 + Cl (hydrogen chloride)", "type": "chlorination of a saturated carbon", "heat_of_reaction_kcal_per_mol": -26.8}
{"reaction": "C#CCCC(=C=O)c1ccncc1 + O[N+](=O)[O-] (nitric acid) -> C#CCCC(=C=O)c1ccncc1[N+](=O)[O-] + O (water)", "type": "nitration of the aromatic ring with nitric acid", "heat_of_reaction_kcal_per_mol": -23.5}
{"reaction": "C#CCCC(=C=O)c1ccncc1 + ClCl (chlorine) -> C#CCC(Cl)C(=C=O)c1ccncc1 + Cl (hydrogen chloride)", "type": "chlorination of a saturated carbon", "heat_of_reaction_kcal_per_mol": -28.6}
{"reaction": "C#CCCC(=C=O)c1ccncc1 + ClCl (chlorine) -> C#CCCC(=C=O)c1ccnc(Cl)c1 + Cl (hydrogen chloride)", "type": "chlorination of the aromatic ring", "heat_of_reaction_kcal_per_mol": -31.1}
{"reaction": "C#CCCC(=C=O)c1ccncc1 + C (methane) -> C#CCC (ethylacetylene) + CC(=C=O)c1ccncc1", "type": "exchange of groups with methane", "heat_of_reaction_kcal_per_mol": 2.8}
{"reaction": "C#CCCC(=C=O)c1ccncc1 + ClCl (chlorine) -> C#CCCC(=C=O)c1ccncc1Cl + Cl (hydrogen chloride)", "type": "chlorination of the aromatic ring", "heat_of_reaction_kcal_per_mol": -26.9}
{"reaction": "C#CCCC(=C=O)c1ccncc1 + [H][H] (hydrogen) -> C=CCCC(=C=O)c1ccncc1", "type": "hydrogenation of the C#C bond to C=C", "heat_of_reaction_kcal_per_mol": -40.2}
{"reaction": "O=CCCc1cccc(Br)c1 + OO (hydrogen peroxide) -> O=C(O)CCc1cccc(Br)c1 + O (water)", "type": "oxidation of the C(=O)-H group with hydrogen peroxide", "heat_of_reaction_kcal_per_mol": -88.9}
{"reaction": "O=CCCc1cccc(Br)c1 + C#N (hydrogen cyanide) -> N#CC(O)CCc1cccc(Br)c1", "type": "addition of hydrogen cyanide to the carbonyl group", "heat_of_reaction_kcal_per_mol": -13.8}
{"reaction": "O=CCCc1cccc(Br)c1 + O[N+](=O)[O-] (nitric acid) -> O=CCCc1cc(Br)ccc1[N+](=O)[O-] + O (water)", "type": "nitration of the aromatic ring with nitric acid", "heat_of_reaction_kcal_per_mol": -28.1}
{"reaction": "O=CCCc1cccc(Br)c1 + [H][H] (hydrogen) -> OCCCc1cccc(Br)c1", "type": "hydrogenation of the C=O bond", "heat_of_reaction_kcal_per_mol": -17.3}
{"reaction": "O=CCCc1cccc(Br)c1 + ClCl (chlorine) -> O=CCCc1ccc(Cl)c(Br)c1 + Cl (hydrogen chloride)", "type": "chlorination of the aromatic ring", "heat_of_reaction_kcal_per_mol": -27.3}
{"reaction": "O=CCCc1cccc(Br)c1 + O[N+](=O)[O-] (nitric acid) -> O=CCCc1cccc(Br)c1[N+](=O)[O-] + O (water)", "type": "nitration of the aromatic ring with nitric acid", "heat_of_reaction_kcal_per_mol": -24.6}
{"reaction": "O=CCCc1cccc(Br)c1 + O (water) -> OC(O)CCc1cccc(Br)c1", "type": "hydration of the carbonyl group", "heat_of_reaction_kcal_per_mol": -7.6}
{"reaction": "O=CCCc1cccc(Br)c1 + ClCl (chlorine) -> O=CC(Cl)Cc1cccc(Br)c1 + Cl (hydrogen chloride)", "type": "chlorination of a saturated carbon", "heat_of_reaction_kcal_per_mol": -27.6}
{"reaction": "CC(C)C(C)(C)CO + C (methane) -> CC(C)C (isobutane) + CC(C)CO", "type": "exchange of groups with methane", "heat_of_reaction_kcal_per_mol": 1.9}
{"reaction": "CC(C)C(C)(C)CO + ClCl (chlorine) -> CC(C)C(C)(C)C(O)Cl + Cl (hydrogen chloride)", "type": "chlorination of a saturated carbon", "heat_of_reaction_kcal_per_mol": -33.9}
{"reaction": "CC(C)C(C)(C)CO + C (methane) -> CC(C)C(C)C + CCO (ethanol)", "type": "exchange of groups with methane", "heat_of_reaction_kcal_per_mol": 3.7}
{"reaction": "CC(C)C(C)(C)CO -> CC(C)C(C)(C)C=O + [H][H] (hydrogen)", "type": "loss of hydrogen from the alcohol", "heat_of_reaction_kcal_per_mol": 15.7}
{"reaction": "CC(C)C(C)(C)CO + ClCl (chlorine) -> CC(C)(Cl)C(C)(C)CO + Cl (hydrogen chloride)", "type": "chlorination of a saturated carbon", "heat_of_reaction_kcal_per_mol": -32.2}
{"reaction": "CC#CCSSC[SiH3] + ClCl (chlorine) -> [SiH3]CSSCC#CCCl + Cl (hydrogen chloride)", "type": "chlorination of a saturated carbon", "heat_of_reaction_kcal_per_mol": -25.2}
{"reaction": "CC#CCSSC[SiH3] + C (methane) -> C#CCSSC[SiH3] + CC (ethane)", "type": "exchange of groups with methane", "heat_of_reaction_kcal_per_mol": 7.4}
{"reaction": "CC#CCSSC[SiH3] + [H][H] (hydrogen) -> CC=CCSSC[SiH3]", "type": "hydrogenation of the C#C bond to C=C", "heat_of_reaction_kcal_per_mol": -41.2}
{"reaction": "CC#CCSSC[SiH3] + ClCl (chlorine) -> CC#CCSSC([SiH3])Cl + Cl (hydrogen chloride)", "type": "chlorination of a saturated carbon", "heat_of_reaction_kcal_per_mol": -27.0}
{"reaction": "CC#CCSSC[SiH3] + C (methane) -> CC#CC + CSSC[SiH3]", "type": "exchange of groups with methane", "heat_of_reaction_kcal_per_mol": 2.2}
{"reaction": "CC#CCSSC[SiH3] + [H][H] (hydrogen) -> CC#CCS + [SiH3]CS", "type": "cleavage of the disulfide with hydrogen", "heat_of_reaction_kcal_per_mol": -3.3}
{"reaction": "CNc1cc(N)nnc1OC(C)P(C)C + O[N+](=O)[O-] (nitric acid) -> CNc1c(OC(C)P(C)C)nnc(N)c1[N+](=O)[O-] + O (water)", "type": "nitration of the aromatic ring with nitric acid", "heat_of_reaction_kcal_per_mol": -24.7}
{"reaction": "CNc1cc(N)nnc1OC(C)P(C)C + C (methane) -> CC (ethane) + CNc1cc(N)nnc1OCP(C)C", "type": "exchange of groups with methane", "heat_of_reaction_kcal_per_mol": 5.8}
{"reaction": "CNc1cc(N)nnc1OC(C)P(C)C + ClCl (chlorine) -> CNc1cc(N)nnc1OC(C)(Cl)P(C)C + Cl (hydrogen chloride)", "type": "chlorination of a saturated carbon", "heat_of_reaction_kcal_per_mol": -28.7}
{"reaction": "CNc1cc(N)nnc1OC(C)P(C)C + ClCl (chlorine) -> CNc1c(OC(C)P(C)C)nnc(N)c1Cl + Cl (hydrogen chloride)", "type": "chlorination of the aromatic ring", "heat_of_reaction_kcal_per_mol": -24.7}
{"reaction": "CNc1cc(N)nnc1OC(C)P(C)C + ClCl (chlorine) -> CNc1cc(N)nnc1OC(C)P(C)CCl + Cl (hydrogen chloride)", "type": "chlorination of a saturated carbon", "heat_of_reaction_kcal_per_mol": -25.6}
{"reaction": "BrC1CC(C2CC2)CO1 + [H][H] (hydrogen) -> CCCC1COC(Br)C1", "type": "opening of the three-membered ring with hydrogen", "heat_of_reaction_kcal_per_mol": -35.5}
{"reaction": "BrC1CC(C2CC2)CO1 + ClCl (chlorine) -> ClC1C(Br)OCC1C1CC1 + Cl (hydrogen chloride)", "type": "chlorination of a saturated carbon", "heat_of_reaction_kcal_per_mol": -29.2}
{"reaction": "BrC1CC(C2CC2)CO1 + ClCl (chlorine) -> ClC1OC(Br)CC1C1CC1 + Cl (hydrogen chloride)", "type": "chlorination of a saturated carbon", "heat_of_reaction_kcal_per_mol": -32.0}
{"reaction": "BrC1CC(C2CC2)CO1 + Cl (hydrogen chloride) -> ClC1CC(C2CC2)CO1 + Br (hydrogen bromide)", "type": "exchange of bromine for chlorine", "heat_of_reaction_kcal_per_mol": 1.7}
{"reaction": "BrC1CC(C2CC2)CO1 -> C1=CC(C2CC2)CO1 + Br (hydrogen bromide)", "type": "loss of hydrogen bromide", "heat_of_reaction_kcal_per_mol": 18.2}
{"reaction": "BrC1CC(C2CC2)CO1 + N (ammonia) -> NC1CC(C2CC2)CO1 + Br (hydrogen bromide)", "type": "exchange of bromine for amino", "heat_of_reaction_kcal_per_mol": 2.1}
{"reaction": "BrC1CC(C2CC2)CO1 + [H][H] (hydrogen) -> CC(C)C1COC(Br)C1", "type": "opening of the three-membered ring with hydrogen", "heat_of_reaction_kcal_per_mol": -37.7}
{"reaction": "CCOCOc1nnn(P(C)C)c1CS + ClCl (chlorine) -> CP(C)n1nnc(OCOCCCl)c1CS + Cl (hydrogen chloride)", "type": "chlorination of a saturated carbon", "heat_of_reaction_kcal_per_mol": -25.5}
{"reaction": "CCOCOc1nnn(P(C)C)c1CS + ClCl (chlorine) -> CC(Cl)OCOc1nnn(P(C)C)c1CS + Cl (hydrogen chloride)", "type": "chlorination of a saturated carbon", "heat_of_reaction_kcal_per_mol": -32.8}
{"reaction": "CCOCOc1nnn(P(C)C)c1CS + C (methane) -> CC (ethane) + COCOc1nnn(P(C)C)c1CS", "type": "exchange of groups with methane", "heat_of_reaction_kcal_per_mol": 5.8}
{"reaction": "CO[SiH2]C(=O)OC + O (water) -> CO (methanol) + CO[SiH2]C(=O)O", "type": "hydrolysis of the C(=O)-O bond", "heat_of_reaction_kcal_per_mol": 5.1}
{"reaction": "CO[SiH2]C(=O)OC + ClCl (chlorine) -> CO[SiH2]C(=O)OCCl + Cl (hydrogen chloride)", "type": "chlorination of a saturated carbon", "heat_of_reaction_kcal_per_mol": -28.0}
{"reaction": "CO[SiH2]C(=O)OC + ClCl (chlorine) -> COC(=O)[SiH2]OCCl + Cl (hydrogen chloride)", "type": "chlorination of a saturated carbon", "heat_of_reaction_kcal_per_mol": -31.5}
{"reaction": "CC#CCSC + ClCl (chlorine) -> CC#CCSCCl + Cl (hydrogen chloride)", "type": "chlorination of a saturated carbon", "heat_of_reaction_kcal_per_mol": -28.0}
{"reaction": "CC#CCSC + C (methane) -> C#CC (propyne) + CCSC", "type": "exchange of groups with methane", "heat_of_reaction_kcal_per_mol": 5.1}
{"reaction": "CC#CCSC + [H][H] (hydrogen) -> CC=CCSC", "type": "hydrogenation of the C#C bond to C=C", "heat_of_reaction_kcal_per_mol": -40.4}
{"reaction": "CC#CCSC + ClCl (chlorine) -> CSCC#CCCl + Cl (hydrogen chloride)", "type": "chlorination of a saturated carbon", "heat_of_reaction_kcal_per_mol": -24.3}
{"reaction": "CC#CCSC + OO (hydrogen peroxide) -> CC#CCS(C)=O + O (water)", "type": "oxidation of the sulfur atom with hydrogen peroxide", "heat_of_reaction_kcal_per_mol": -53.2}
{"reaction": "N#Cc1cc2ccc(O)cc2o1 + O[N+](=O)[O-] (nitric acid) -> N#Cc1cc2c([N+](=O)[O-])cc(O)cc2o1 + O (water)", "type": "nitration of the aromatic ring with nitric acid", "heat_of_reaction_kcal_per_mol": -28.4}
{"reaction": "N#Cc1cc2ccc(O)cc2o1 + C (methane) -> C#N (hydrogen cyanide) + Cc1cc2ccc(O)cc2o1", "type": "exchange of groups with methane", "heat_of_reaction_kcal_per_mol": 3.2}
{"reaction": "N#Cc1cc2ccc(O)cc2o1 + O[N+](=O)[O-] (nitric acid) -> N#Cc1oc2cc(O)ccc2c1[N+](=O)[O-] + O (water)", "type": "nitration of the aromatic ring with nitric acid", "heat_of_reaction_kcal_per_mol": -22.7}
{"reaction": "N#Cc1cc2ccc(O)cc2o1 + ClCl (chlorine) -> N#Cc1cc2cc(Cl)c(O)cc2o1 + Cl (hydrogen chloride)", "type": "chlorination of the aromatic ring", "heat_of_reaction_kcal_per_mol": -29.5}
{"reaction": "N#Cc1cc2ccc(O)cc2o1 + O (water) -> NC(=O)c1cc2ccc(O)cc2o1", "type": "addition of water to the C≡N bond", "heat_of_reaction_kcal_per_mol": -22.4}
{"reaction": "N#Cc1cc2ccc(O)cc2o1 + ClCl (chlorine) -> N#Cc1cc2c(Cl)cc(O)cc2o1 + Cl (hydrogen chloride)", "type": "chlorination of the aromatic ring", "heat_of_reaction_kcal_per_mol": -28.6}